Geometry (computed, gas phase, Å, at the energy minimum)

N#Cn1nccn1, C3H2N4:

Rotational constants (GHz): 9.675, 2.230, 1.812

9
N#Cn1nccn1
C 1.12 0.76 -0.23
N -0.31 -0.41 1.02
N -2.69 -1.47 -1.18
C 0.81 0.29 1.07
N -0.64 -0.35 -0.28
H 1.94 1.36 -0.57
N 0.19 0.35 -1.07
C -1.75 -0.95 -0.76
H 1.33 0.43 2.00

C[C@H](O)c1ccc(Cl)cc1, C8H9ClO:

Rotational constants (GHz): 3.429, 0.532, 0.501

19
C[C@H](O)c1ccc(Cl)cc1
C -1.25 -1.53 1.54
O -2.19 0.60 1.25
H 3.24 0.74 -0.56
C -0.93 -0.06 1.39
C -0.03 0.20 0.20
C 2.18 0.59 -0.70
Cl 2.68 0.85 -3.34
H -0.33 -2.11 1.67
H -1.61 0.06 -1.24
H -1.89 -1.69 2.40
H 1.75 0.40 1.39
C 1.33 0.39 0.38
C 1.64 0.59 -1.98
H -2.02 1.54 1.13
C 0.28 0.41 -2.19
H -1.76 -1.90 0.65
C -0.55 0.21 -1.09
H -0.43 0.29 2.29
H -0.12 0.42 -3.19